# Calculated conformers (gas phase, atoms numbered as in the SMILES, hydrogens last, machine-learned potential, ±0.1 kcal/mol)

## CC(=O)Oc1ccc2cccc(C(N)=O)c2c1

conformer: shape | energy above the lowest (kcal/mol)
- 1: C1-C2-O4-C5 180°; C2-O4-C5-C6 -67°; C11-C12-C13-N14 39°; C12-C13-N14-H26 174° | 0.00
- 2: C1-C2-O4-C5 -179°; C2-O4-C5-C6 -131°; C11-C12-C13-N14 141°; C12-C13-N14-H26 -11° | 0.08
- 3: C1-C2-O4-C5 -179°; C2-O4-C5-C6 -59°; C11-C12-C13-N14 -38°; C12-C13-N14-H26 -174° | 0.11
- 4: C1-C2-O4-C5 180°; C2-O4-C5-C6 115°; C11-C12-C13-N14 -40°; C12-C13-N14-H26 -174° | 0.29

## N[C@H]1C[C@H]2C[C@H](Cl)NC[C@@H]2CC[C@@H]2[C@@H](C[C@@H](O)NO)C[C@H]21

- 1: H22-N1-C2-C3 55°; C13-C14-C15-C16 169°; C14-C15-C16-O17 61°; C15-C16-O17-H44 68°; C15-C16-N18-O19 -71°; C3 on C4 equatorial; Cl7 on C6 axial; C11 on C10 equatorial | 0.00
- 2: H22-N1-C2-C3 55°; C13-C14-C15-C16 -74°; C14-C15-C16-O17 -46°; C15-C16-O17-H44 -176°; C15-C16-N18-O19 172°; C3 on C4 equatorial; Cl7 on C6 axial; C11 on C10 equatorial | 1.71
- 3: H22-N1-C2-C3 -65°; C13-C14-C15-C16 -67°; C14-C15-C16-O17 -43°; C15-C16-O17-H44 -177°; C15-C16-N18-O19 173°; C3 on C4 equatorial; Cl7 on C6 axial; C11 on C10 equatorial | 1.88
- 4: H22-N1-C2-C3 54°; C13-C14-C15-C16 -69°; C14-C15-C16-O17 -47°; C15-C16-O17-H44 179°; C15-C16-N18-O19 -175°; C3 on C4 equatorial; Cl7 on C6 axial; C11 on C10 equatorial | 4.59
- 5: H22-N1-C2-C3 -57°; C13-C14-C15-C16 -176°; C14-C15-C16-O17 173°; C15-C16-O17-H44 175°; C15-C16-N18-O19 -174° | 4.61

## N[C@H]1C[C@H]2C[C@@H](Cl)NC[C@H]2CC[C@H]2[C@H](C[C@@H](O)NO)C[C@@H]21

- 1: H22-N1-C2-C3 -180°; C13-C14-C15-C16 -170°; C14-C15-C16-O17 173°; C15-C16-O17-H44 66°; C15-C16-N18-O19 -70° | 0.00
- 2: H22-N1-C2-C3 -57°; C13-C14-C15-C16 -172°; C14-C15-C16-O17 172°; C15-C16-O17-H44 66°; C15-C16-N18-O19 -70°; C3 on C4 equatorial; Cl7 on C6 equatorial; C11 on C10 axial | 0.57
- 3: H22-N1-C2-C3 179°; C13-C14-C15-C16 67°; C14-C15-C16-O17 155°; C15-C16-O17-H44 70°; C15-C16-N18-O19 154°; C3 on C4 equatorial; Cl7 on C6 equatorial; C11 on C10 axial | 2.23
- 4: H22-N1-C2-C3 -174°; C13-C14-C15-C16 177°; C14-C15-C16-O17 -60°; C15-C16-O17-H44 178°; C15-C16-N18-O19 -176° | 3.19
- 5: H22-N1-C2-C3 63°; C13-C14-C15-C16 -66°; C14-C15-C16-O17 64°; C15-C16-O17-H44 172°; C15-C16-N18-O19 -174° | 3.36

## N[C@H]1C[C@H]2C[C@@H](Cl)NC[C@@H]2CC[C@H]2[C@H](C[C@H](O)NO)C[C@H]21

- 1: H22-N1-C2-C3 174°; C13-C14-C15-C16 65°; C14-C15-C16-O17 -170°; C15-C16-O17-H44 -176°; C15-C16-N18-O19 176° | 0.00
- 2: H22-N1-C2-C3 49°; C13-C14-C15-C16 179°; C14-C15-C16-O17 61°; C15-C16-O17-H44 -178°; C15-C16-N18-O19 178°; C3 on C4 equatorial; Cl7 on C6 equatorial; C11 on C10 equatorial | 0.16
- 3: H22-N1-C2-C3 49°; C13-C14-C15-C16 68°; C14-C15-C16-O17 43°; C15-C16-O17-H44 -178°; C15-C16-N18-O19 174°; C3 on C4 equatorial; Cl7 on C6 equatorial; C11 on C10 equatorial | 0.20
- 4: H22-N1-C2-C3 176°; C13-C14-C15-C16 104°; C14-C15-C16-O17 61°; C15-C16-O17-H44 -176°; C15-C16-N18-O19 -59° | 0.56
- 5: H22-N1-C2-C3 50°; C13-C14-C15-C16 -174°; C14-C15-C16-O17 -59°; C15-C16-O17-H44 -66°; C15-C16-N18-O19 71° | 1.90

## CC#CCC(=O)NC

- 1: C3-C4-C5-O6 178°; C4-C5-N7-C8 179° | 0.00
- 2: C3-C4-C5-O6 -114°; C4-C5-N7-C8 -7° | 4.79
- 3: C3-C4-C5-O6 -4°; C4-C5-N7-C8 -8° | 6.45

## CS[C@]1(OC(F)(F)F)C[C@H]2[C@H](CC[C@H]2P(C)C)[C@@H]1OC(F)(F)F

- 1: C1-S2-C3-O4 -40°; S2-C3-O4-C5 -76°; C3-O4-C5-F6 45°; C13-C14-P15-C16 -170°; C11-C18-O19-C20 122° | 0.00
- 2: C1-S2-C3-O4 -55°; S2-C3-O4-C5 -52°; C3-O4-C5-F6 -36°; C13-C14-P15-C16 -71°; C11-C18-O19-C20 99° | 1.89
- 3: C1-S2-C3-O4 -55°; S2-C3-O4-C5 -52°; C3-O4-C5-F6 -36°; C13-C14-P15-C16 -72°; C11-C18-O19-C20 91° | 1.91
- 4: C1-S2-C3-O4 -50°; S2-C3-O4-C5 -80°; C3-O4-C5-F6 -79°; C13-C14-P15-C16 -172°; C11-C18-O19-C20 89° | 2.90
- 5: C1-S2-C3-O4 58°; S2-C3-O4-C5 77°; C3-O4-C5-F6 -36°; C13-C14-P15-C16 -74°; C11-C18-O19-C20 122° | 3.14